**Calculated reaction energies (gas phase, 298.15 K, machine-learned potential, ±3 kJ/mol)**

reaction: type | heat of reaction (kJ/mol) | Gibbs energy of reaction (kJ/mol) | log10 K
CC(O)C(=O)OCC=O + CN (methylamine) = CN=CCOC(=O)C(C)O + O (water): imine formation with methylamine | -23 | -19 | 3.2